**Molecules in contact (calculated, gas phase, best geometry found, against the relaxed molecules far apart, machine-learned potential, ±0.1 kcal/mol)**

| pair | binding energy (kcal/mol) | closest contact |
| --- | --- | --- |
| CC(C)CP with hydrogen chloride (Cl) | 4.7 | P···H 2.45 Å |